Isomers (computed, isolated molecules, 298.15 K)

C13H15N (±0.01 eV):

| isomer | enthalpy above the lowest of these (eV) |
| --- | --- |
| C#CC/C=C/c1cccc(N(C)C)c1 | 0.000 |
| C#CC/C=C\c1cccc(N(C)C)c1 | 0.045 |

C16H21NO2S (±0.04 eV):

| isomer | enthalpy above the lowest of these (eV) |
| --- | --- |
| O=C(CCC(=O)c1ccccc1)N[C@H]1CCCCCS1 | 0.000 |
| C=C(O[C@H]1CCC[C@@H]1C(N)=O)c1ccc(C)c(SC)c1 | 0.348 |
| C=C[C@]12CCCC[C@@H]1CC[C@@H](OC(=O)c1cnsc1)C2 | 0.382 |
| CC(=O)[C@H]1[C@H]2CC[C@@H](Oc3ccccc3)N[C@H]2S[C@@H]1C | 0.471 |
| C[C@H]1CO[C@H]2OCS[C@@H]2C[C@@H](/N=C/c2ccccc2)C1 | 1.560 |

C12H10BrNO (±0.011 eV):

| isomer | enthalpy above the lowest of these (eV) |
| --- | --- |
| Cc1cc(Br)cc2ccc(/C=N/O)cc12 | 0.000 |
| Cc1cc(Br)cc2ccc(/C=N\O)cc12 | 0.108 |

C11H11NO3 (±0.011 eV):

| isomer | enthalpy above the lowest of these (eV) |
| --- | --- |
| O=C(/C=C\[C@H](O)c1ccncc1)[C@@H]1CO1 | 0.000 |
| O=C(/C=C\[C@H](O)c1ccncc1)[C@H]1CO1 | 0.009 |
| O=C(/C=C/[C@H](O)c1ccncc1)[C@H]1CO1 | 0.012 |
| O=C(/C=C/[C@H](O)c1ccncc1)[C@@H]1CO1 | 0.053 |

C12H19N3O2S (±0.03 eV):

| isomer | enthalpy above the lowest of these (eV) |
| --- | --- |
| CCO[C@H]1N[C@H](C(=O)Nc2nccs2)CC[C@H]1C | 0.000 |
| C=C[C@]1(O[C@H](S)c2nnc[nH]2)C[C@@H](CO)C[C@H]1C | 1.882 |
| CS/C(=N/O)Oc1ccnc(CNC(C)(C)C)c1 | 2.504 |

C5H9NO2Si (±0.018 eV):

| isomer | enthalpy above the lowest of these (eV) |
| --- | --- |
| O=[N+]([O-])[C@H]1CCC=C1[SiH3] | 0.000 |
| O=[N+]([O-])C1=CCC[C@H]1[SiH3] | 0.205 |